**Electron affinities of radicals (computed, gas phase, 298.15 K, from a machine-learned potential, ±0.019 eV)**

| radical | anion | electron affinity (eV) |
| --- | --- | --- |
| C[N]C1CCCC1 | C[N-]C1CCCC1 | 0.762 |